**Effects of one substituent (calculated, isolated molecules, 298.15 K, machine-learned potential, ±2 kJ/mol)**

**Bond dissociation enthalpy**

substituent: molecule | product | bond dissociation enthalpy (kJ/mol)
acetoxy: CC(=O)Oc1ccc(O)cc1 | CC(=O)Oc1[c]cc(O)cc1 + [H] | 476.0
cyano: N#Cc1ccc(O)cc1 | N#Cc1[c]cc(O)cc1 + [H] | 479.1
hydroxymethyl: OCc1ccc(O)cc1 | OCc1[c]cc(O)cc1 + [H] | 471.6
isopropyl: CC(C)c1ccc(O)cc1 | CC(C)c1[c]cc(O)cc1 + [H] | 468.6
H: Oc1ccccc1 | Oc1c[c]ccc1 + [H] | 471.2
formyl: O=Cc1ccc(O)cc1 | O=Cc1[c]cc(O)cc1 + [H] | 474.5
hydroxy: Oc1ccc(O)cc1 | Oc1[c]cc(O)cc1 + [H] | 473.7
mercapto: Oc1ccc(S)cc1 | Oc1c[c]c(S)cc1 + [H] | 473.1

substituent: molecule | product | bond dissociation enthalpy (kJ/mol)
4-aminophenyl: Nc1ccc(NC(=S)NS)cc1 | Nc1ccc(N[C]=S)cc1 + [NH]S | 304.5
aminomethyl: NCNC(=S)NS | NCN[C]=S + [NH]S | 316.6
4-nitrophenyl: O=[N+]([O-])c1ccc(NC(=S)NS)cc1 | O=[N+]([O-])c1ccc(N[C]=S)cc1 + [NH]S | 305.8
silyl: [SiH3]NC(=S)NS | [SiH3]N[C]=S + [NH]S | 328.0
H: NC(=S)NS | N[C]=S + [NH]S | 319.0
4-cyanophenyl: N#Cc1ccc(NC(=S)NS)cc1 | N#Cc1ccc(N[C]=S)cc1 + [NH]S | 305.7

**Deprotonation enthalpy**

substituent: molecule | product | deprotonation enthalpy (kJ/mol)
H: CC(=O)CC(C)(N)O | CC(=O)CC(C)(N)[O-] | 1530.0
ethynyl: C#CCC(N)(O)CC(C)=O | C#CCC(N)([O-])CC(C)=O | 1496.8
dimethylamino: CC(=O)CC(N)(O)CN(C)C | CC(=O)CC(N)([O-])CN(C)C | 1509.9
cyano: CC(=O)CC(N)(O)CC#N | CC(=O)CC(N)([O-])CC#N | 1465.0
fluoro: CC(=O)CC(N)(O)CF | CC(=O)CC(N)([O-])CF | 1487.7
methoxymethyl: COCCC(N)(O)CC(C)=O | COCCC(N)([O-])CC(C)=O | 1507.7
chloromethyl: CC(=O)CC(N)(O)CCCl | CC(=O)CC(N)([O-])CCCl | 1490.1